Distorted molecules: computed forces (eV/Å, ±0.009) and positions (Å); atoms in the order of the SMILES, hydrogens last

## P/C=C/Br

Energy above the relaxed shape: 2.145 eV

8
forces, positions
P 5.770 4.274 -2.340 -1.461 1.051 0.061
C -2.807 -1.229 -7.166 0.269 0.207 0.619
C 3.088 1.840 8.977 0.695 -0.543 -0.507
Br -1.020 0.224 -0.050 2.589 -1.308 -0.250
H -0.529 -0.613 -0.238 -1.432 0.387 -1.152
H -3.936 -4.244 3.531 -2.110 0.353 0.817
H 1.025 -0.217 1.347 0.664 0.403 1.556
H -1.592 -0.036 -4.062 0.671 -0.621 -1.490

Bond to hydrogen, length, relaxed length, force on H away from its neighbour:
P1–H5 1.383 1.411 0.492
P1–H6 1.217 1.414 6.729
C2–H7 1.036 1.084 1.569
C3–H8 0.986 1.079 4.090

## C=C(C)[C@](O)(C#N)Cc1ccc([N+](=O)[O-])cc1

Energy above the relaxed shape: 0.394 eV

29
forces, positions
C -0.021 -0.035 0.009 -0.739 1.181 -1.892
C 0.016 0.029 -0.005 -1.372 0.052 -1.571
C -0.006 -0.017 -0.004 -2.824 0.010 -1.200
C -0.015 0.006 -0.005 -0.610 -1.264 -1.519
O 0.019 -0.015 0.041 0.647 -1.204 -2.154
C -0.022 -0.024 -0.017 -1.429 -2.323 -2.164
N 0.022 0.024 0.019 -2.067 -3.144 -2.671
C -0.046 0.025 0.044 -0.334 -1.711 -0.065
C -0.272 -0.303 -0.230 0.439 -0.687 0.716
C -2.002 -1.434 -0.858 1.822 -0.572 0.563
C 6.904 0.767 -0.645 2.427 0.385 1.268
C -1.974 1.029 1.248 1.842 1.244 2.108
N 0.241 -0.113 -0.144 2.585 2.279 2.838
O -0.046 -0.020 -0.003 3.793 2.341 2.660
O -0.026 -0.071 -0.047 1.950 3.018 3.575
C -0.248 0.237 0.232 0.473 1.150 2.294
C -0.042 0.002 0.022 -0.221 0.178 1.588
H -0.005 0.003 -0.001 -1.271 2.121 -1.903
H 0.015 0.001 -0.003 0.315 1.197 -2.126
H 0.002 0.003 0.001 -3.244 1.012 -1.206
H 0.000 0.007 0.000 -2.967 -0.413 -0.204
H 0.003 0.004 0.001 -3.391 -0.611 -1.893
H -0.005 0.013 -0.033 0.517 -0.876 -3.047
H -0.012 -0.020 -0.008 -1.288 -1.915 0.419
H 0.006 0.002 -0.001 0.216 -2.649 -0.125
H 0.120 0.126 0.086 2.340 -1.236 -0.114
H -2.557 -0.222 0.293 3.601 0.502 1.148
H -0.074 -0.006 0.012 -0.023 1.827 2.970
H 0.025 0.000 -0.005 -1.292 0.092 1.720

Bond to hydrogen, length, relaxed length, force on H away from its neighbour:
C1–H18 1.080 1.080 0.005
C1–H19 1.080 1.080 0.015
C3–H20 1.086 1.086 0.002
C3–H21 1.092 1.092 -0.003
C3–H22 1.090 1.090 -0.004
O5–H23 0.960 0.960 0.036
C8–H24 1.089 1.089 0.011
C8–H25 1.089 1.089 0.001
C10–H26 1.081 1.081 -0.074
C11–H27 1.186 1.077 -2.583
C16–H28 1.078 1.078 0.038
C17–H29 1.083 1.083 -0.025